**Geometry and vibrations of CC(=O)O[C@H]1C[C@H](C(C)C)C(=O)O1, C9H14O4, computed (isolated molecules, Å, at the energy minimum)**

Harmonic vibrations (cm^-1): 44, 50, 62, 72, 84, 119, 166, 209, 221, 248, 258, 310, 340, 390, 418, 492, 501, 563, 587, 612, 638, 722, 776, 814, 869, 906, 935, 954, 966, 982, 1013, 1022, 1040, 1053, 1074, 1120, 1141, 1169, 1184, 1209, 1230, 1285, 1290, 1309, 1346, 1372, 1376, 1393, 1400, 1411, 1420, 1428, 1480, 1487, 1492, 1496, 1506, 1517, 1517, 1799, 1864, 3030, 3036, 3039, 3052, 3067, 3083, 3102, 3111, 3116, 3121, 3142, 3152, 3157, 3184
Zero-point energy: 6.146 eV
Entropy at 298.15 K (vibrations below 60 cm^-1 counted as 60): 491.1 J/(mol K)
Rotational constants (GHz): 1.401, 0.469, 0.408

27
CC(=O)O[C@H]1C[C@H](C(C)C)C(=O)O1 C9H14O4
H -1.084 -0.211 0.897
C 1.270 -2.077 3.598
H -1.264 2.049 -3.325
H -0.727 3.025 0.266
H 1.545 -1.046 3.813
H -1.859 0.657 -2.437
C -0.959 1.221 -2.687
H -0.131 -2.598 -0.027
O 1.305 -1.471 -0.928
O 1.057 -1.582 1.314
H 0.727 -2.503 4.433
C 0.414 -2.124 2.371
H -0.298 0.580 -3.269
C 0.332 0.649 -0.571
H 0.850 1.114 0.274
C 0.336 -1.625 0.078
O -0.701 -2.573 2.302
C -0.603 -0.438 -0.050
H 0.572 2.374 -1.760
O 2.191 0.218 -2.103
H 2.189 -2.633 3.422
H -1.609 3.439 -1.205
C 1.389 -0.155 -1.304
H -1.373 -0.677 -0.783
C -1.223 2.611 -0.612
C -0.269 1.756 -1.437
H -2.076 2.021 -0.272